**Tautomeric equilibria, computed (gas phase, 298.15 K, ±0.018 eV)**

tautomer A,tautomer B,ΔH (A to B) (eV),ΔG (A to B) (eV),B at equilibrium (%)
CCCNC(=O)C(N)Cl,CCCNC(O)C(=N)Cl,0.985,0.987,<1
CCCNC(=O)C(N)Cl,CCCN=C(O)C(N)Cl,0.678,0.689,<1
CCCNC(=O)C(N)Cl,CCCNC(O)=C(N)Cl,1.238,1.231,<1
CS(=O)(=O)c1cccc2cc(C(N)=O)[nH]c12,CS(=O)(=O)c1cccc2c1=NC(C(N)=O)C=2,1.385,1.383,<1
CS(=O)(=O)c1cccc2cc(C(N)=O)[nH]c12,CS(=O)(=O)c1cccc2c1=NC(=C(N)O)C=2,1.119,1.133,<1
CS(=O)(=O)c1cccc2cc(C(N)=O)[nH]c12,CS(=O)(=O)c1cccc2cc(C(=N)O)[nH]c12,0.529,0.547,<1
CS(=O)(=O)c1cccc2cc(C(N)=O)[nH]c12,CS(=O)(=O)c1cccc2c1=NC(C(=N)O)C=2,2.026,2.028,<1
CC1CC(N)C(=O)O1,CC1CC(=N)C(O)O1,0.899,0.890,<1
CC1CC(N)C(=O)O1,CC1C=C(N)C(O)O1,0.866,0.854,<1
CC1CC(N)C(=O)O1,CC1CC(N)=C(O)O1,1.086,1.053,<1